Conformers (calculated, isolated molecules, atoms numbered as in the SMILES, hydrogens last, ±0.4 kJ/mol)

C=C/N=C\C=C/NC(C)=O:

{"conformer": "1", "shape": "C1-C2-N3-C4 158°; N3-C4-C5-C6 -47°; C5-C6-N7-C8 -178°; C6-N7-C8-C9 -177°", "relative_energy_kj_per_mol": 0.0}
{"conformer": "2", "shape": "C1-C2-N3-C4 -172°; N3-C4-C5-C6 -174°; C5-C6-N7-C8 -179°; C6-N7-C8-C9 -176°", "relative_energy_kj_per_mol": 1.6}
{"conformer": "3", "shape": "C1-C2-N3-C4 -172°; N3-C4-C5-C6 -174°; C5-C6-N7-C8 -179°; C6-N7-C8-C9 -176°", "relative_energy_kj_per_mol": 1.7}
{"conformer": "4", "shape": "C1-C2-N3-C4 -172°; N3-C4-C5-C6 -173°; C5-C6-N7-C8 -178°; C6-N7-C8-C9 1°", "relative_energy_kj_per_mol": 8.4}

Cc1ccc(-c2cccc(CC(=O)O)c2)cc1:

{"conformer": "1", "shape": "C4-C5-C6-C7 143°; C9-C10-C11-C12 -102°; C10-C11-C12-O13 -93°; C11-C12-O14-H28 -177°", "relative_energy_kj_per_mol": 0.0}
{"conformer": "2", "shape": "C4-C5-C6-C7 -38°; C9-C10-C11-C12 -100°; C10-C11-C12-O13 -92°; C11-C12-O14-H28 -177°", "relative_energy_kj_per_mol": 0.1}
{"conformer": "3", "shape": "C4-C5-C6-C7 -39°; C9-C10-C11-C12 -112°; C10-C11-C12-O13 -43°; C11-C12-O14-H28 178°", "relative_energy_kj_per_mol": 1.4}
{"conformer": "4", "shape": "C4-C5-C6-C7 -39°; C9-C10-C11-C12 -80°; C10-C11-C12-O13 4°; C11-C12-O14-H28 -180°", "relative_energy_kj_per_mol": 2.3}
{"conformer": "5", "shape": "C4-C5-C6-C7 -142°; C9-C10-C11-C12 64°; C10-C11-C12-O13 -7°; C11-C12-O14-H28 179°", "relative_energy_kj_per_mol": 2.4}